Reaction thermochemistry, calculated (gas phase, 298.15 K, from a machine-learned potential, ±4 kJ/mol)

{"reaction": "CC(=O)c1nc(Cl)n(C(=O)NC(C)(C)C)n1 + chlorine (ClCl) -> CC(=O)c1nc(Cl)n(C(=O)NC(C)(C)CCl)n1 + hydrogen chloride (Cl)", "type": "chlorination of a saturated carbon", "heat_of_reaction_kj_per_mol": -118, "gibbs_energy_of_reaction_kj_per_mol": -113, "log10_k": 19.9}
{"reaction": "CC(=O)c1nc(O)[nH]c1C(=O)CS(C)(=O)=O + chlorine (ClCl) -> CC(=O)c1nc(O)[nH]c1C(=O)CS(=O)(=O)CCl + hydrogen chloride (Cl)", "type": "chlorination of a saturated carbon", "heat_of_reaction_kj_per_mol": -89, "gibbs_energy_of_reaction_kj_per_mol": -85, "log10_k": 14.8}
{"reaction": "CC(=O)c1nc2nncnc2cc1C=NO + hydrogen ([H][H]) -> CC(O)c1nc2nncnc2cc1C=NO", "type": "hydrogenation of the C=O bond", "heat_of_reaction_kj_per_mol": -72, "gibbs_energy_of_reaction_kj_per_mol": -33, "log10_k": 5.8}
{"reaction": "CC(=O)c1nc[nH]c1C + hydrogen ([H][H]) -> Cc1[nH]cnc1C(C)O", "type": "hydrogenation of the C=O bond", "heat_of_reaction_kj_per_mol": -43, "gibbs_energy_of_reaction_kj_per_mol": -4, "log10_k": 0.7}
{"reaction": "CC(=O)c1ncc(C(O)c2ccc3ncsc3c2)[nH]1 + chlorine (ClCl) -> O=C(CCl)c1ncc(C(O)c2ccc3ncsc3c2)[nH]1 + hydrogen chloride (Cl)", "type": "chlorination of a saturated carbon", "heat_of_reaction_kj_per_mol": -100, "gibbs_energy_of_reaction_kj_per_mol": -95, "log10_k": 16.7}
{"reaction": "CC(=O)c1ncc(C)o1 + methane (C) -> ethane (CC) + Cc1cnc(C=O)o1", "type": "exchange of groups with methane", "heat_of_reaction_kj_per_mol": 44, "gibbs_energy_of_reaction_kj_per_mol": 43, "log10_k": -7.5}
{"reaction": "CC(=O)c1nccc2nc[nH]c12 + chlorine (ClCl) -> CC(=O)c1nc(Cl)cc2nc[nH]c12 + hydrogen chloride (Cl)", "type": "chlorination of the aromatic ring", "heat_of_reaction_kj_per_mol": -124, "gibbs_energy_of_reaction_kj_per_mol": -122, "log10_k": 21.4}
{"reaction": "CC(=O)c1nccnc1C(C)C=NO + hydrogen cyanide (C#N) -> CC(C=NO)c1nccnc1C(C)(O)C#N", "type": "addition of hydrogen cyanide to the carbonyl group", "heat_of_reaction_kj_per_mol": -46, "gibbs_energy_of_reaction_kj_per_mol": 4, "log10_k": -0.7}
{"reaction": "CC(=O)c1ncn[nH]1 + hydroxylamine (NO) -> CC(=NO)c1ncn[nH]1 + water (O)", "type": "oxime formation", "heat_of_reaction_kj_per_mol": -51, "gibbs_energy_of_reaction_kj_per_mol": -42, "log10_k": 7.4}
{"reaction": "CC(=O)c1ncnc2nc(S(N)(=O)=O)[nH]c12 + chlorine (ClCl) -> NS(=O)(=O)c1nc2ncnc(C(=O)CCl)c2[nH]1 + hydrogen chloride (Cl)", "type": "chlorination of a saturated carbon", "heat_of_reaction_kj_per_mol": -97, "gibbs_energy_of_reaction_kj_per_mol": -93, "log10_k": 16.4}
{"reaction": "CC(=O)c1ncno1 + chlorine (ClCl) -> CC(=O)c1nc(Cl)no1 + hydrogen chloride (Cl)", "type": "chlorination of the aromatic ring", "heat_of_reaction_kj_per_mol": -105, "gibbs_energy_of_reaction_kj_per_mol": -102, "log10_k": 17.9}